**Bond dissociation enthalpy by substituent (calculated, isolated molecules, 298.15 K, ±0.6 kcal/mol)**

substituent	molecule	product	bond dissociation enthalpy (kcal/mol)
tert-butyl	CC(C)(C)c1cccc(Cc2ccccc2)c1	CC(C)(C)c1[c]c(Cc2ccccc2)ccc1 + [H]	111.4
methylthio	CSc1cccc(Cc2ccccc2)c1	CSc1[c]c(Cc2ccccc2)ccc1 + [H]	112.4
methyl	Cc1cccc(Cc2ccccc2)c1	Cc1[c]c(Cc2ccccc2)ccc1 + [H]	112.5
cyanomethyl	N#CCc1cccc(Cc2ccccc2)c1	N#CCc1[c]c(Cc2ccccc2)ccc1 + [H]	113.0
acetamido	CC(=O)Nc1cccc(Cc2ccccc2)c1	CC(=O)Nc1[c]c(Cc2ccccc2)ccc1 + [H]	113.3